## Enthalpies of isomers of C18H30N4O2 (computed, isolated molecules, 298.15 K, from a machine-learned potential, ±1.4 kJ/mol)

isomer	enthalpy above the lowest of these (kJ/mol)
COc1ccccc1C(=O)N[C@H](N)[C@]1(CCN(C)C)CCCNC1	0
COc1ccccc1C(=O)N[C@H](N)[C@@]1(CCN(C)C)CCCNC1	9